**Conformers (calculated, isolated molecules, atoms numbered as in the SMILES, hydrogens last, ±0.1 kcal/mol)**

C#CCC(=O)/N=C\c1ccc(N)cc1

| conformer | shape | ΔE (kcal/mol) |
| --- | --- | --- |
| 1 | C2-C3-C4-O5 133°; C3-C4-N6-C7 100°; N6-C7-C8-C9 11°; C10-C11-N12-H21 158° | 0.00 |
| 2 | C2-C3-C4-O5 -140°; C3-C4-N6-C7 -100°; N6-C7-C8-C9 -7°; C10-C11-N12-H21 -24° | 0.01 |
| 3 | C2-C3-C4-O5 -140°; C3-C4-N6-C7 -98°; N6-C7-C8-C9 -15°; C10-C11-N12-H21 24° | 0.08 |
| 4 | C2-C3-C4-O5 -10°; C3-C4-N6-C7 -89°; N6-C7-C8-C9 168°; C10-C11-N12-H21 -24° | 0.73 |

C#CCC(=O)/N=C/c1ccccc1

| conformer | shape | ΔE (kcal/mol) |
| --- | --- | --- |
| 1 | C2-C3-C4-O5 130°; C3-C4-N6-C7 135°; N6-C7-C8-C9 2° | 0.00 |
| 2 | C2-C3-C4-O5 -135°; C3-C4-N6-C7 -137°; N6-C7-C8-C9 177° | 0.03 |
| 3 | C2-C3-C4-O5 8°; C3-C4-N6-C7 145°; N6-C7-C8-C9 0° | 0.37 |
| 4 | C2-C3-C4-O5 0°; C3-C4-N6-C7 179°; N6-C7-C8-C9 0° | 0.95 |

C#CCC(=O)/N=C\c1ccccc1

| conformer | shape | ΔE (kcal/mol) |
| --- | --- | --- |
| 1 | C2-C3-C4-O5 137°; C3-C4-N6-C7 97°; N6-C7-C8-C9 -159° | 0.00 |
| 2 | C2-C3-C4-O5 7°; C3-C4-N6-C7 88°; N6-C7-C8-C9 -162° | 0.90 |
| 3 | C2-C3-C4-O5 -11°; C3-C4-N6-C7 -90°; N6-C7-C8-C9 166° | 0.91 |